Calculated binding of pairs of molecules (gas phase, best geometry found, against the relaxed molecules far apart, machine-learned potential, ±0.4 kJ/mol)

pair	interaction energy (kJ/mol)
N[C@@H]1CCO1 with methane, C	-6.8
C#CC(C)=O with ethane, CC	-8.5
dimethylamine, CNC with butane, CCCC	-11.8
hydrogen sulfide, S with hydrogen bromide, Br	-12.5
furan, c1ccoc1 with hydrazine, NN	-15.4
CCN=C=O with chloromethane, CCl	-19.3